Acidities, computed (gas phase, 298.15 K, ±2 kJ/mol)

**C#CC=CC1CCCC1**

{"ion_formed": "[C-]#CC=CC1CCCC1", "atom": "C", "deprotonation_enthalpy_kj_per_mol": 1562.5}

**C#CCC1CNC1C**

{"ion_formed": "[C-]#CCC1CNC1C", "atom": "C", "deprotonation_enthalpy_kj_per_mol": 1570.4}
{"ion_formed": "C#CCC1C[N-]C1C", "atom": "N", "deprotonation_enthalpy_kj_per_mol": 1627.3}

**C#CCCOC1CCC1**

{"ion_formed": "[C-]#CCCOC1CCC1", "atom": "C", "deprotonation_enthalpy_kj_per_mol": 1580.0}